# Bond lengths and angles, computed (isolated molecules, atoms numbered as in the SMILES, hydrogens last)

## CSc1ncc(S(C)(=O)=O)o1

| bond | length (Å) |
| --- | --- |
| C1-S2 | 1.800 |
| S2-C3 | 1.729 |
| C3:N4 | 1.298 |
| N4:C5 | 1.386 |
| C5:C6 | 1.351 |
| C6-S7 | 1.742 |
| S7-C8 | 1.762 |
| S7=O9 | 1.427 |
| S7=O10 | 1.429 |
| C6:O11 | 1.373 |
| O11:C3 | 1.353 |

| angle | value (degrees) |
| --- | --- |
| C1-S2-C3 | 97.9 |
| S2-C3-N4 | 129.0 |
| S2-C3-O11 | 115.9 |
| N4-C3-O11 | 115.1 |
| C3-N4-C5 | 104.0 |
| N4-C5-C6 | 109.0 |
| C5-C6-S7 | 131.9 |
| C5-C6-O11 | 108.5 |
| S7-C6-O11 | 119.6 |
| C6-S7-C8 | 103.3 |
| C6-S7-O9 | 108.8 |
| C6-S7-O10 | 105.1 |
| C8-S7-O9 | 107.9 |
| C8-S7-O10 | 109.0 |

## COC(=O)c1occc1C(=O)O

| bond | length (Å) |
| --- | --- |
| C1-O2 | 1.438 |
| O2-C3 | 1.322 |
| C3=O4 | 1.218 |
| C3-C5 | 1.462 |
| C5:O6 | 1.355 |
| O6:C7 | 1.355 |
| C7:C8 | 1.354 |
| C8:C9 | 1.426 |
| C9-C10 | 1.494 |
| C10=O11 | 1.204 |
| C10-O12 | 1.327 |
| C9:C5 | 1.374 |

| angle | value (degrees) |
| --- | --- |
| C1-O2-C3 | 114.6 |
| O2-C3-O4 | 123.7 |
| O2-C3-C5 | 113.2 |
| O4-C3-C5 | 123.1 |
| C3-C5-O6 | 117.3 |
| C3-C5-C9 | 132.3 |
| O6-C5-C9 | 110.4 |
| C5-O6-C7 | 106.8 |
| O6-C7-C8 | 111.0 |
| C7-C8-C9 | 106.3 |
| C8-C9-C10 | 121.3 |
| C8-C9-C5 | 105.6 |
| C10-C9-C5 | 133.1 |
| C9-C10-O11 | 119.5 |

## CC(=O)[C@@H]1[C@@H](OC(F)(F)F)CCC[C@]2(C(C)C)CCCCN[C@H]12

| bond | length (Å) |
| --- | --- |
| C1-C2 | 1.501 |
| C2=O3 | 1.213 |
| C2-C4 | 1.526 |
| C4-C5 | 1.528 |
| C5-O6 | 1.463 |
| O6-C7 | 1.336 |
| C7-F8 | 1.341 |
| C7-F9 | 1.334 |
| C7-F10 | 1.324 |
| C5-C11 | 1.518 |
| C11-C12 | 1.524 |
| C12-C13 | 1.530 |
| C13-C14 | 1.543 |
| C14-C15 | 1.564 |
| C15-C16 | 1.530 |
| C15-C17 | 1.531 |
| C14-C18 | 1.544 |
| C18-C19 | 1.533 |
| C19-C20 | 1.521 |
| C20-C21 | 1.513 |
| C21-N22 | 1.464 |
| N22-C23 | 1.466 |
| C23-C4 | 1.554 |
| C23-C14 | 1.557 |

| angle | value (degrees) |
| --- | --- |
| C1-C2-O3 | 122.6 |
| C1-C2-C4 | 117.0 |
| O3-C2-C4 | 120.5 |
| C2-C4-C5 | 108.4 |
| C2-C4-C23 | 105.8 |
| C5-C4-C23 | 116.3 |
| C4-C5-O6 | 103.1 |
| C4-C5-C11 | 116.2 |
| O6-C5-C11 | 108.4 |
| C5-O6-C7 | 117.1 |
| O6-C7-F8 | 113.0 |
| O6-C7-F9 | 113.2 |
| O6-C7-F10 | 108.0 |
| F8-C7-F9 | 106.3 |

## C#CCNC(=O)Cc1ccc([N+](=O)[O-])cc1

| bond | length (Å) |
| --- | --- |
| C1#C2 | 1.204 |
| C2-C3 | 1.459 |
| C3-N4 | 1.452 |
| N4-C5 | 1.351 |
| C5=O6 | 1.218 |
| C5-C7 | 1.526 |
| C7-C8 | 1.501 |
| C8:C9 | 1.397 |
| C9:C10 | 1.388 |
| C10:C11 | 1.386 |
| C11-N12 | 1.469 |
| N12=O13 | 1.222 |
| N12-O14 | 1.222 |
| C11:C15 | 1.385 |
| C15:C16 | 1.389 |
| C16:C8 | 1.396 |

| angle | value (degrees) |
| --- | --- |
| C1-C2-C3 | 178.8 |
| C2-C3-N4 | 110.0 |
| C3-N4-C5 | 119.7 |
| N4-C5-O6 | 122.2 |
| N4-C5-C7 | 117.0 |
| O6-C5-C7 | 120.8 |
| C5-C7-C8 | 116.4 |
| C7-C8-C9 | 120.4 |
| C7-C8-C16 | 120.7 |
| C9-C8-C16 | 118.9 |
| C8-C9-C10 | 121.0 |
| C9-C10-C11 | 118.4 |
| C10-C11-N12 | 118.8 |
| C10-C11-C15 | 122.3 |

## O=C(O)/C=C/[C@@H](O)[C@H]1CO1

| bond | length (Å) |
| --- | --- |
| O1=C2 | 1.206 |
| C2-O3 | 1.349 |
| C2-C4 | 1.477 |
| C4=C5 | 1.332 |
| C5-C6 | 1.491 |
| C6-O7 | 1.412 |
| C6-C8 | 1.506 |
| C8-C9 | 1.459 |
| C9-O10 | 1.432 |
| O10-C8 | 1.430 |

| angle | value (degrees) |
| --- | --- |
| O1-C2-O3 | 122.6 |
| O1-C2-C4 | 126.0 |
| O3-C2-C4 | 111.4 |
| C2-C4-C5 | 119.4 |
| C4-C5-C6 | 124.4 |
| C5-C6-O7 | 109.6 |
| C5-C6-C8 | 110.6 |
| O7-C6-C8 | 110.2 |
| C6-C8-C9 | 121.1 |
| C6-C8-O10 | 113.8 |
| C9-C8-O10 | 59.4 |
| C8-C9-O10 | 59.3 |
| C9-O10-C8 | 61.3 |